Computed reaction enthalpies from bond strengths (isolated molecules, 298.15 K, bond dissociation enthalpies in kJ/mol, machine-learned potential, ±1.9 kJ/mol)

CC(C)S(C)(=O)=O + N → CC(N)S(C)(=O)=O + C; broken C-C in CC(C)S(C)(=O)=O 378, N-H in N 449; formed C-N in CC(N)S(C)(=O)=O 372, C-H in C 438; ΔH 827 - 810 = 17 kJ/mol

CCCCSC + O → CO + CCCCS; broken C-S in CCCCSC 306, O-H in O 496; formed C-O in CO 384, S-H in CCCCS 363; ΔH 802 - 747 = 55 kJ/mol